Calculated positions (Å), relaxed molecules. Atoms in the order of the SMILES, hydrogens last

# C/C(Br)=C/P(C)C

Positions:
C1 -1.545 -2.445 -0.635
C2 -0.354 -1.624 -0.277
Br3 1.299 -2.433 -0.771
C4 -0.358 -0.431 0.317
P5 1.104 0.549 0.776
C6 1.509 1.290 -0.859
C7 0.225 1.977 1.529
H8 -2.454 -1.941 -0.310
H9 -1.490 -3.425 -0.159
H10 -1.594 -2.605 -1.712
H11 -1.337 -0.035 0.573
H12 1.879 0.511 -1.523
H13 0.643 1.770 -1.313
H14 2.300 2.027 -0.724
H15 -0.543 2.386 0.871
H16 0.950 2.759 1.751
H17 -0.234 1.671 2.468

Angles: C1–C2–Br3 113°, C1–C2–C4 127°, Br3–C2–C4 120°, C2–C4–P5 126°, C4–P5–C6 100°, C4–P5–C7 98°, C6–P5–C7 99°

# OB(O)/C=C\C(F)(F)F

Positions:
O1 -2.089 1.367 -0.954
B2 -1.131 0.456 -0.613
O3 -1.235 -0.884 -0.805
C4 0.163 1.073 0.018
C5 1.208 0.470 0.590
C6 1.381 -1.012 0.780
F7 1.528 -1.665 -0.376
F8 0.366 -1.576 1.437
F9 2.489 -1.244 1.501
H10 -2.885 1.002 -1.345
H11 -2.054 -1.186 -1.198
H12 0.218 2.156 -0.014
H13 2.040 1.042 0.979

Angles: O1–B2–O3 125°, O1–B2–C4 115°, O3–B2–C4 121°, B2–C4–C5 130°, C4–C5–C6 126°, C5–C6–F7 113°, C5–C6–F8 113°, C5–C6–F9 109°, F7–C6–F8 108°, F7–C6–F9 107°, F8–C6–F9 107°

# NC[C@@H](F)CCl

Positions:
N1 0.679 1.752 0.817
C2 0.562 0.316 0.610
C3 -0.494 0.048 -0.430
F4 -0.066 0.618 -1.634
C5 -0.717 -1.418 -0.727
Cl6 -1.482 -2.226 0.662
H7 1.036 2.192 -0.020
H8 1.332 1.952 1.561
H9 1.489 -0.171 0.283
H10 0.249 -0.151 1.542
H11 -1.428 0.539 -0.157
H12 0.223 -1.923 -0.929
H13 -1.382 -1.529 -1.578

Angles: N1–C2–C3 109°, C2–C3–F4 108°, C2–C3–C5 114°, F4–C3–C5 106°, C3–C5–Cl6 111°

# C/N=C(/CC#N)c1ccc(F)cc1

Positions:
C1 -1.487 0.793 -2.155
N2 -0.051 0.599 -2.235
C3 0.598 0.215 -1.212
C4 2.095 0.031 -1.393
C5 2.875 0.913 -0.526
N6 3.471 1.624 0.164
C7 0.030 -0.132 0.124
C8 -0.724 -1.298 0.266
C9 -1.260 -1.653 1.497
C10 -1.031 -0.821 2.578
F11 -1.548 -1.154 3.770
C12 -0.291 0.343 2.473
C13 0.246 0.681 1.237
H14 -1.969 0.060 -2.802
H15 -1.901 0.710 -1.149
H16 -1.714 1.777 -2.561
H17 2.371 -0.999 -1.161
H18 2.340 0.241 -2.432
H19 -0.896 -1.930 -0.594
H20 -1.844 -2.551 1.625
H21 -0.140 0.963 3.344
H22 0.830 1.586 1.143

Angles: C1–N2–C3 120°, N2–C3–C4 116°, N2–C3–C7 127°, C4–C3–C7 117°, C3–C4–C5 112°, C4–C5–N6 179°, C3–C7–C8 119°, C3–C7–C13 121°, C8–C7–C13 119°, C7–C8–C9 121°, C8–C9–C10 118°, C9–C10–F11 119°, C9–C10–C12 122°, F11–C10–C12 119°, C10–C12–C13 119°, C7–C13–C12 121°

# O=C(CCl)[C@@H](O)CO

Positions:
O1 0.896 0.560 -1.845
C2 0.173 -0.006 -1.057
C3 -1.295 -0.177 -1.363
Cl4 -1.879 -1.813 -0.970
C5 0.730 -0.491 0.271
O6 2.050 -0.029 0.414
C7 -0.098 0.046 1.429
O8 -0.212 1.453 1.347
H9 -1.862 0.532 -0.763
H10 -1.463 0.003 -2.418
H11 0.698 -1.586 0.280
H12 2.303 0.332 -0.446
H13 -1.105 -0.362 1.405
H14 0.380 -0.263 2.360
H15 0.683 1.803 1.355

Angles: O1–C2–C3 120°, O1–C2–C5 120°, C3–C2–C5 120°, C2–C3–Cl4 112°, C2–C5–O6 109°, C2–C5–C7 111°, O6–C5–C7 109°, C5–C7–O8 111°

# CO/C(C)=N/COc1ccccc1

Positions:
C1 3.448 -0.669 -0.667
O2 2.582 -0.232 -1.714
C3 1.589 0.593 -1.344
C4 0.718 0.935 -2.514
N5 1.482 0.960 -0.132
C6 0.393 1.843 0.211
O7 -0.896 1.358 -0.135
C8 -1.382 0.302 0.583
C9 -0.651 -0.400 1.538
C10 -1.255 -1.461 2.209
C11 -2.564 -1.831 1.933
C12 -3.282 -1.123 0.972
C13 -2.698 -0.061 0.299
H14 4.180 -1.309 -1.148
H15 2.887 -1.219 0.084
H16 3.931 0.181 -0.191
H17 -0.110 0.230 -2.564
H18 1.296 0.865 -3.430
H19 0.296 1.930 -2.408
H20 0.429 2.025 1.285
H21 0.476 2.796 -0.312
H22 0.380 -0.148 1.737
H23 -0.684 -2.005 2.949
H24 -3.019 -2.660 2.454
H25 -4.303 -1.399 0.746
H26 -3.244 0.504 -0.443

Angles: C1–O2–C3 116°, O2–C3–C4 111°, O2–C3–N5 120°, C4–C3–N5 129°, C3–N5–C6 118°, N5–C6–O7 115°, C6–O7–C8 117°, O7–C8–C9 124°, O7–C8–C13 115°, C9–C8–C13 120°, C8–C9–C10 119°, C9–C10–C11 121°, C10–C11–C12 119°, C11–C12–C13 120°, C8–C13–C12 120°